Computed positions (Å), relaxed positions (Å), forces (eV/Å, ±0.009) and work on the way back, half of force times distance (eV), distorted molecules. Atoms in the order of the SMILES, hydrogens last

**C#CC(=C)/C=C/C(C)(C)C**

atom x y z x0 y0 z0 Fx Fy Fz work
C1 2.354 3.153 0.095 2.443 3.033 0.076 -4.396 -1.218 -0.155 -0.121
C2 1.086 2.893 0.041 1.260 2.807 -0.003 14.060 2.149 0.781 1.114
C3 -0.134 2.522 -0.074 -0.140 2.509 -0.093 -6.290 -5.369 -0.638 0.060
C4 -1.016 3.468 -0.164 -1.037 3.507 -0.191 -3.325 4.694 0.137 0.125
C5 -0.705 0.993 -0.122 -0.561 1.105 -0.074 13.275 2.192 0.971 1.102
C6 0.222 -0.003 0.108 0.278 0.067 0.017 -0.028 1.279 -2.026 0.136
C7 -0.111 -1.453 -0.012 -0.094 -1.390 0.039 3.762 -0.176 1.648 0.068
C8 -1.531 -1.611 -0.095 -1.600 -1.612 -0.048 -5.031 -2.179 -1.025 0.151
C9 0.685 -2.055 -1.271 0.591 -2.077 -1.146 -1.944 -4.451 6.936 0.574
C10 0.456 -2.064 1.375 0.436 -1.999 1.341 2.301 4.712 -0.969 0.147
H11 3.457 3.297 0.145 3.479 3.249 0.142 -1.768 -0.052 -0.045 -0.018
H12 -2.089 3.248 -0.186 -2.093 3.285 -0.261 0.359 0.046 -0.181 0.007
H13 -0.783 4.628 -0.112 -0.728 4.541 -0.205 -0.208 -2.697 -0.165 0.119
H14 -1.620 1.004 -0.060 -1.631 0.948 -0.143 -9.309 -0.560 0.231 0.057
H15 1.356 0.176 0.085 1.342 0.276 0.083 -1.867 0.347 0.239 0.030
H16 -1.854 -2.744 0.002 -1.816 -2.680 -0.026 0.647 2.013 -0.537 0.084
H17 -2.034 -1.180 -1.081 -2.006 -1.205 -0.973 1.189 -0.960 1.853 0.129
H18 -2.105 -1.151 0.747 -2.117 -1.146 0.792 0.694 -0.076 -0.548 -0.017
H19 0.169 -1.738 -2.006 0.232 -1.669 -2.091 -2.401 2.708 -5.846 0.266
H20 1.682 -1.986 -1.129 1.672 -1.937 -1.104 3.112 1.024 -0.285 0.006
H21 0.492 -3.183 -1.264 0.387 -3.148 -1.132 0.124 1.216 0.134 0.024
H22 0.266 -3.057 1.425 0.229 -3.070 1.368 -0.382 -3.051 0.364 0.017
H23 0.014 -1.485 2.222 -0.037 -1.535 2.207 0.109 -0.672 -0.597 0.018
H24 1.638 -1.806 1.447 1.514 -1.859 1.426 -2.683 -0.919 -0.276 0.194

Sum of the work: 4.271 eV. Energy above the relaxed shape: 4.288 eV

**C=C[C@H](S)O/C=C\CF**

atom x y z x0 y0 z0 Fx Fy Fz work
C1 -2.219 -2.313 -0.047 -2.219 -2.313 -0.047 -0.005 0.021 0.029 0.000
C2 -1.741 -1.205 -0.605 -1.741 -1.205 -0.605 -0.157 0.278 -0.068 0.000
C3 -1.307 -0.018 0.185 -1.307 -0.018 0.185 -0.010 -0.162 1.285 0.000
S4 -2.425 1.420 0.174 -2.400 1.417 -0.092 0.580 -0.269 -4.551 0.613
O5 0.039 0.248 -0.167 0.039 0.248 -0.167 -0.216 0.230 -0.127 0.000
C6 0.687 1.138 0.638 0.687 1.138 0.638 0.005 0.002 -0.001 0.000
C7 2.010 1.281 0.604 2.010 1.281 0.604 0.035 -0.020 -0.014 0.000
C8 2.909 0.488 -0.275 2.909 0.488 -0.275 -0.007 0.030 -0.015 0.000
F9 3.849 -0.190 0.502 3.849 -0.190 0.502 0.010 -0.007 0.010 0.000
H10 -2.309 -2.408 1.027 -2.309 -2.408 1.027 -0.006 0.005 -0.010 0.000
H11 -2.540 -3.150 -0.650 -2.540 -3.150 -0.650 0.022 -0.004 -0.012 0.000
H12 -1.646 -1.112 -1.679 -1.646 -1.112 -1.679 0.002 0.005 -0.033 0.000
H13 -1.387 -0.220 1.255 -1.387 -0.220 1.255 0.383 -0.568 0.124 0.000
H14 -2.274 1.404 -1.425 -2.274 1.404 -1.425 -0.642 0.488 3.379 0.000
H15 0.054 1.741 1.277 0.054 1.741 1.277 0.014 -0.009 -0.008 0.000
H16 2.453 2.022 1.252 2.453 2.022 1.252 0.001 -0.002 0.003 0.000
H17 3.471 1.127 -0.956 3.471 1.127 -0.956 -0.011 -0.008 0.008 0.000
H18 2.351 -0.251 -0.845 2.351 -0.251 -0.845 0.003 -0.006 0.001 0.000

Sum of the work: 0.613 eV. Energy above the relaxed shape: 0.746 eV

**C=CCCC(=C=O)C1CCC1**

atom x y z x0 y0 z0 Fx Fy Fz work
C1 1.856 -1.707 1.552 2.006 -1.672 1.447 6.992 -1.966 -13.079 1.177
C2 2.348 -0.973 0.449 2.408 -0.937 0.412 -4.073 2.155 6.413 -0.202
C3 2.088 0.552 0.325 2.139 0.525 0.248 2.803 -0.939 -0.901 0.119
C4 1.511 0.872 -1.027 1.469 0.857 -1.091 -0.271 1.764 -1.241 0.032
C5 0.208 0.261 -1.234 0.083 0.277 -1.234 -4.285 -0.308 0.606 0.265
C6 -0.117 -0.654 -2.113 -0.127 -0.676 -2.114 -0.838 -5.516 -5.657 0.068
O7 -0.378 -1.581 -3.024 -0.309 -1.515 -2.907 1.443 5.914 5.911 0.591
C8 -1.110 0.751 -0.354 -1.047 0.745 -0.365 5.112 -0.678 -2.886 0.179
C9 -2.439 0.220 -0.650 -2.492 0.299 -0.677 -4.045 4.019 -3.380 0.312
C10 -2.651 0.246 0.823 -2.766 0.277 0.842 -10.085 0.773 3.344 0.624
C11 -1.289 0.144 0.950 -1.243 0.167 1.065 6.311 2.766 6.593 0.556
H12 2.199 -2.666 1.559 2.236 -2.725 1.514 0.264 -2.586 0.505 0.070
H13 1.487 -1.268 2.220 1.435 -1.233 2.256 -5.759 6.018 9.938 0.434
H14 2.851 -1.419 -0.262 2.974 -1.413 -0.384 2.483 -2.212 -3.569 0.364
H15 3.064 1.149 0.366 3.084 1.074 0.295 -1.061 -0.958 0.296 0.015
H16 1.470 0.874 1.122 1.522 0.881 1.075 -0.679 0.388 0.697 -0.033
H17 2.091 0.550 -1.903 2.105 0.505 -1.905 0.595 0.157 0.629 0.000
H18 1.334 1.991 -1.175 1.401 1.943 -1.195 0.529 -1.166 0.367 0.042
H19 -1.027 1.838 -0.280 -1.010 1.837 -0.306 -0.354 -0.128 -0.209 0.000
H20 -2.614 -0.702 -1.086 -2.505 -0.712 -1.087 0.611 -2.079 -0.661 0.044
H21 -3.048 0.939 -1.373 -3.094 0.947 -1.308 0.757 -1.275 1.629 0.030
H22 -3.210 1.149 1.304 -3.150 1.236 1.186 1.523 -0.548 -1.459 0.108
H23 -3.437 -0.493 1.348 -3.394 -0.521 1.231 2.141 0.540 -1.363 0.118
H24 -1.077 -0.837 1.094 -0.919 -0.873 1.094 1.454 -3.022 -0.411 0.169
H25 -0.697 0.677 1.901 -0.804 0.707 1.902 -1.568 -1.113 -2.114 0.066

Sum of the work: 5.147 eV. Energy above the relaxed shape: 5.097 eV

**C/N=C(/CC(=O)O)C(C)=O**

atom x y z x0 y0 z0 Fx Fy Fz work
C1 0.323 1.648 -1.955 0.328 1.649 -1.956 -0.229 0.408 -0.203 0.000
N2 -0.681 1.301 -0.923 -0.636 1.300 -0.926 1.138 0.407 -0.721 0.026
C3 -0.552 0.195 -0.327 -0.548 0.184 -0.325 -0.144 -0.941 0.277 0.005
C4 -1.593 -0.181 0.677 -1.608 -0.194 0.669 -0.289 -2.118 0.029 0.016
C5 -1.018 -0.545 2.039 -1.012 -0.515 2.010 -1.915 1.481 -3.508 0.067
O6 0.128 -0.560 2.223 0.167 -0.539 2.255 4.391 -0.441 1.191 0.100
O7 -1.934 -0.756 2.909 -1.955 -0.786 2.926 -2.052 -0.851 2.368 0.054
C8 0.496 -0.907 -0.591 0.501 -0.887 -0.568 1.063 2.432 0.980 0.038
C9 1.964 -0.567 -0.380 1.960 -0.561 -0.380 0.042 -0.622 -0.369 -0.002
O10 0.141 -2.000 -0.864 0.122 -1.997 -0.873 -0.875 -2.029 -0.629 0.008
H11 -0.254 2.081 -2.789 -0.224 2.049 -2.805 0.429 -0.262 0.232 0.009
H12 0.979 2.452 -1.573 0.966 2.448 -1.581 -0.378 -0.335 -0.052 0.003
H13 0.982 0.835 -2.335 0.951 0.825 -2.307 -0.616 0.310 0.297 0.012
H14 -2.322 0.575 0.752 -2.328 0.615 0.768 -0.771 1.052 0.204 0.025
H15 -2.157 -1.098 0.353 -2.140 -1.083 0.322 0.565 0.681 0.010 0.010
H16 -1.528 -1.025 3.751 -1.491 -0.987 3.749 -0.045 0.165 -0.289 0.003
H17 2.527 -0.876 -1.269 2.513 -0.867 -1.266 -0.153 0.189 0.101 0.002
H18 2.351 -1.179 0.441 2.312 -1.146 0.466 -0.250 0.205 -0.027 0.008
H19 2.120 0.479 -0.176 2.125 0.492 -0.175 0.085 0.269 0.108 0.002

Sum of the work: 0.387 eV. Energy above the relaxed shape: 0.380 eV